Computed geometry and vibrations (isolated molecules, Å, at the energy minimum):

**CC[C@H]1C[C@@](C#Cn2cnc3ccccc32)(CO)CO[C@H]1B(O)O, C17H21BN2O4**

45
C17H21BN2O4
C 1.381 -0.283 3.637
C 1.481 -1.479 2.699
C 1.101 -1.129 1.262
C 2.154 -0.283 0.558
C 1.700 0.072 -0.865
C 0.531 0.957 -0.831
C -0.417 1.702 -0.781
N -1.549 2.433 -0.732
C -1.675 3.793 -0.498
N -2.904 4.209 -0.493
C -3.668 3.070 -0.734
C -5.051 2.928 -0.831
C -5.551 1.659 -1.077
C -4.703 0.548 -1.225
C -3.324 0.670 -1.131
C -2.844 1.949 -0.886
C 2.822 0.763 -1.650
O 3.203 1.999 -1.086
C 1.330 -1.227 -1.590
O 0.347 -1.976 -0.903
C 0.793 -2.366 0.419
B 1.884 -3.522 0.257
O 1.839 -4.309 -0.854
O 2.817 -3.782 1.209
H 2.056 0.519 3.341
H 0.368 0.121 3.645
H 1.637 -0.566 4.657
H 2.488 -1.893 2.722
H 0.817 -2.271 3.057
H 0.173 -0.545 1.294
H 2.367 0.633 1.107
H 3.089 -0.850 0.489
H -0.799 4.400 -0.340
H -5.701 3.783 -0.715
H -6.619 1.515 -1.158
H -5.136 -0.423 -1.415
H -2.660 -0.177 -1.238
H 2.512 0.885 -2.693
H 3.711 0.133 -1.626
H 2.436 2.578 -1.112
H 0.921 -1.015 -2.576
H 2.249 -1.817 -1.709
H -0.089 -2.849 0.856
H 1.138 -4.010 -1.441
H 3.346 -4.550 0.980

Harmonic vibrations (cm^-1): 4, 18, 25, 48, 65, 76, 77, 83, 108, 129, 146, 161, 194, 219, 230, 251, 256, 273, 306, 326, 337, 344, 357, 380, 408, 416, 429, 440, 456, 485, 518, 523, 544, 558, 580, 595, 615, 626, 648, 654, 671, 687, 756, 776, 778, 793, 810, 820, 859, 876, 895, 907, 919, 929, 944, 956, 985, 992, 1014, 1024, 1025, 1045, 1055, 1064, 1074, 1104, 1111, 1123, 1125, 1147, 1166, 1173, 1180, 1201, 1216, 1235, 1247, 1268, 1276, 1296, 1307, 1315, 1330, 1335, 1344, 1351, 1378, 1386, 1393, 1404, 1409, 1416, 1421, 1423, 1445, 1448, 1489, 1497, 1498, 1501, 1509, 1512, 1515, 1516, 1541, 1637, 1662, 2330, 2972, 3004, 3011, 3015, 3020, 3030, 3037, 3091, 3095, 3101, 3106, 3115, 3117, 3186, 3195, 3206, 3215, 3251, 3813, 3818, 3838
Zero-point energy: 969 kJ/mol
Entropy at 298.15 K (vibrations below 60 cm^-1 counted as 60): 656.9 J/(mol K)
Rotational constants (GHz): 0.374, 0.127, 0.117

**CC[C@H]1C[C@@](C#Cn2cnc3ccccc32)(CO)CO[C@@H]1B(O)O, C17H21BN2O4**

45
C17H21BN2O4
C -2.424 -2.810 2.482
C -1.089 -3.292 1.928
C -0.293 -2.195 1.222
C 0.085 -1.082 2.199
C 0.992 -0.021 1.565
C 0.253 0.727 0.542
C -0.354 1.353 -0.292
N -1.031 2.043 -1.234
C -2.391 1.980 -1.497
N -2.773 2.767 -2.454
C -1.612 3.411 -2.873
C -1.436 4.366 -3.873
C -0.153 4.848 -4.083
C 0.937 4.395 -3.322
C 0.781 3.444 -2.324
C -0.511 2.974 -2.126
C 1.480 0.951 2.644
O 2.281 1.992 2.126
C 2.186 -0.739 0.932
O 1.772 -1.702 -0.007
C 0.977 -2.754 0.563
B 0.732 -3.759 -0.647
O 0.144 -4.968 -0.437
O 1.120 -3.410 -1.898
H -2.301 -2.083 3.284
H -3.022 -2.344 1.697
H -2.997 -3.644 2.883
H -1.263 -4.111 1.233
H -0.479 -3.702 2.739
H -0.917 -1.760 0.432
H 0.627 -1.525 3.042
H -0.808 -0.601 2.600
H -3.021 1.318 -0.926
H -2.277 4.711 -4.456
H 0.016 5.590 -4.849
H 1.921 4.796 -3.520
H 1.615 3.084 -1.739
H 2.106 0.410 3.353
H 0.614 1.347 3.184
H 1.730 2.515 1.538
H 2.831 -0.036 0.410
H 2.760 -1.220 1.735
H 1.571 -3.250 1.348
H 0.077 -5.469 -1.253
H 1.545 -2.546 -1.870

Harmonic vibrations (cm^-1): 7, 20, 24, 39, 53, 58, 72, 90, 104, 132, 166, 170, 205, 220, 235, 240, 247, 263, 287, 322, 341, 346, 362, 385, 404, 424, 428, 440, 466, 488, 510, 520, 527, 568, 580, 584, 600, 626, 647, 657, 683, 695, 755, 774, 778, 793, 816, 824, 859, 875, 894, 908, 912, 931, 954, 958, 987, 992, 1013, 1024, 1038, 1052, 1061, 1078, 1084, 1106, 1113, 1133, 1147, 1153, 1164, 1168, 1175, 1201, 1209, 1216, 1245, 1258, 1270, 1286, 1310, 1323, 1328, 1336, 1346, 1362, 1378, 1383, 1386, 1400, 1400, 1416, 1419, 1422, 1443, 1458, 1483, 1496, 1501, 1502, 1509, 1511, 1516, 1519, 1542, 1636, 1663, 2330, 2949, 2984, 3002, 3011, 3019, 3028, 3036, 3082, 3095, 3102, 3112, 3124, 3127, 3188, 3197, 3208, 3216, 3254, 3796, 3810, 3847
Zero-point energy: 969 kJ/mol
Entropy at 298.15 K (vibrations below 60 cm^-1 counted as 60): 659.1 J/(mol K)
Rotational constants (GHz): 0.349, 0.124, 0.116

**CC[C@H]1C[C@H](C(=O)Nc2ccccc2)SC[C@@H]1OC[Si](C)(C)C, C18H29NO2SSi**

52
C18H29NO2SSi
C 1.291 -1.801 3.281
C 1.127 -0.340 2.884
C 0.984 -0.087 1.381
C 2.247 -0.510 0.628
C 2.258 -0.076 -0.835
C 2.396 1.453 -0.946
O 3.054 2.061 -0.121
N 1.786 2.014 -2.021
C 1.778 3.360 -2.423
C 2.439 4.375 -1.730
C 2.369 5.679 -2.211
C 1.657 5.987 -3.362
C 1.001 4.969 -4.048
C 1.060 3.665 -3.583
S 0.873 -0.807 -1.746
C -0.465 -0.268 -0.660
C -0.258 -0.740 0.777
O -1.356 -0.382 1.591
C -2.622 -0.916 1.201
Si -2.829 -2.778 0.875
C -1.994 -3.803 2.193
C -2.219 -3.299 -0.816
C -4.680 -3.036 0.944
H 0.415 -2.385 3.004
H 1.412 -1.889 4.360
H 2.165 -2.257 2.816
H 1.994 0.230 3.227
H 0.255 0.073 3.387
H 0.862 0.994 1.253
H 3.112 -0.065 1.119
H 2.360 -1.595 0.658
H 3.145 -0.487 -1.324
H 1.261 1.367 -2.593
H 2.990 4.140 -0.836
H 2.882 6.461 -1.670
H 1.613 7.004 -3.723
H 0.442 5.189 -4.947
H 0.551 2.873 -4.118
H -0.556 0.820 -0.679
H -1.366 -0.697 -1.093
H -0.135 -1.833 0.771
H -3.286 -0.682 2.038
H -3.027 -0.360 0.344
H -0.916 -3.858 2.042
H -2.173 -3.397 3.189
H -2.381 -4.823 2.172
H -1.142 -3.179 -0.935
H -2.452 -4.354 -0.981
H -2.712 -2.731 -1.608
H -5.074 -2.813 1.937
H -4.935 -4.070 0.709
H -5.199 -2.397 0.228

Harmonic vibrations (cm^-1): 18, 23, 32, 36, 48, 62, 68, 81, 86, 122, 126, 144, 154, 166, 182, 198, 204, 208, 213, 219, 223, 242, 254, 261, 284, 314, 328, 358, 364, 396, 413, 420, 441, 488, 499, 512, 538, 593, 598, 624, 637, 673, 678, 679, 682, 703, 706, 712, 739, 767, 773, 780, 794, 796, 804, 824, 848, 853, 864, 877, 880, 906, 922, 941, 956, 970, 985, 1006, 1006, 1015, 1019, 1050, 1067, 1085, 1099, 1109, 1136, 1143, 1158, 1173, 1195, 1199, 1222, 1233, 1246, 1267, 1270, 1276, 1289, 1291, 1293, 1299, 1309, 1321, 1332, 1341, 1343, 1356, 1369, 1381, 1402, 1414, 1424, 1458, 1460, 1461, 1468, 1473, 1474, 1476, 1477, 1480, 1483, 1495, 1511, 1514, 1534, 1577, 1644, 1653, 1738, 2966, 2971, 3018, 3021, 3026, 3029, 3041, 3044, 3046, 3048, 3056, 3057, 3097, 3100, 3106, 3108, 3109, 3110, 3111, 3115, 3119, 3122, 3129, 3167, 3186, 3196, 3210, 3254, 3541
Zero-point energy: 1160 kJ/mol
Entropy at 298.15 K (vibrations below 60 cm^-1 counted as 60): 722.7 J/(mol K)
Rotational constants (GHz): 0.398, 0.105, 0.095